## Vibrations, computed (gas phase, harmonic)

### C=C[C@H]1CCC[C@H]2[C@@H]([C@@H](O)c3ccc[nH]3)CCO[C@H]21, C16H23NO2

Vibrational wavenumbers, cm⁻¹: 39, 44, 57, 65, 85, 126, 146, 168, 188, 200, 226, 278, 288, 307, 313, 331, 343, 362, 391, 411, 448, 479, 492, 523, 545, 616, 629, 650, 675, 701, 707, 729, 773, 804, 812, 851, 877, 882, 893, 898, 908, 932, 936, 938, 969, 984, 993, 1014, 1027, 1042, 1047, 1050, 1064, 1073, 1101, 1110, 1117, 1133, 1143, 1145, 1159, 1191, 1199, 1216, 1229, 1253, 1258, 1277, 1284, 1297, 1302, 1308, 1320, 1329, 1338, 1343, 1356, 1364, 1367, 1380, 1386, 1387, 1400, 1411, 1420, 1426, 1446, 1465, 1475, 1485, 1492, 1493, 1502, 1508, 1512, 1617, 1690, 2954, 2976, 2985, 3011, 3016, 3018, 3029, 3037, 3040, 3049, 3075, 3086, 3093, 3103, 3106, 3138, 3164, 3230, 3242, 3257, 3276, 3673, 3827
Zero-point energy: 971 kJ/mol
Entropy at 298.15 K (vibrations below 60 cm^-1 counted as 60): 556.4 J/(mol K)
Rotational constants (GHz): 0.598, 0.251, 0.216

### C[Si](C)(C)/C=C/c1nn[nH]n1, C6H12N4Si

Vibrational wavenumbers, cm⁻¹: 32, 60, 78, 107, 152, 163, 170, 174, 184, 189, 220, 254, 305, 367, 434, 579, 622, 678, 702, 702, 722, 733, 739, 744, 777, 811, 853, 867, 870, 890, 1024, 1030, 1065, 1126, 1194, 1206, 1268, 1288, 1289, 1296, 1325, 1371, 1458, 1460, 1462, 1470, 1471, 1478, 1479, 1510, 1670, 3028, 3028, 3029, 3110, 3111, 3112, 3113, 3115, 3116, 3120, 3169, 3664
Zero-point energy: 478 kJ/mol
Entropy at 298.15 K (vibrations below 60 cm^-1 counted as 60): 480.3 J/(mol K)
Rotational constants (GHz): 2.354, 0.388, 0.372